## Computed bond lengths and angles (gas phase, atoms numbered as in the SMILES, hydrogens last)

### C#CCC(=O)N(c1ccccc1)C(F)F

bond	length (Å)
C1#C2	1.204
C2-C3	1.461
C3-C4	1.523
C4=O5	1.210
C4-N6	1.384
N6-C7	1.434
C7:C8	1.389
C8:C9	1.390
C9:C10	1.390
C10:C11	1.391
C11:C12	1.389
N6-C13	1.419
C13-F14	1.356
C13-F15	1.353
C12:C7	1.392

angle	value (degrees)
C1-C2-C3	178.9
C2-C3-C4	110.6
C3-C4-O5	121.5
C3-C4-N6	116.0
O5-C4-N6	122.6
C4-N6-C7	123.9
C4-N6-C13	118.1
C7-N6-C13	118.0
N6-C7-C8	119.8
N6-C7-C12	119.4
C8-C7-C12	120.7
C7-C8-C9	119.4
C8-C9-C10	120.1
C9-C10-C11	120.1

### CC(=O)N[C@H]1C[C@H](C#N)CO1

bond	length (Å)
C1-C2	1.507
C2=O3	1.216
C2-N4	1.368
N4-C5	1.437
C5-C6	1.539
C6-C7	1.532
C7-C8	1.457
C8#N9	1.156
C7-C10	1.530
C10-O11	1.416
O11-C5	1.424

angle	value (degrees)
C1-C2-O3	122.2
C1-C2-N4	115.2
O3-C2-N4	122.6
C2-N4-C5	123.4
N4-C5-C6	115.4
N4-C5-O11	109.8
C6-C5-O11	106.8
C5-C6-C7	103.5
C6-C7-C8	113.6
C6-C7-C10	101.4
C8-C7-C10	112.9
C7-C8-N9	178.7
C7-C10-O11	104.3
C10-O11-C5	109.5

### O=CC[C@H](CC1CC1)c1ccncc1

bond	length (Å)
O1=C2	1.207
C2-C3	1.505
C3-C4	1.526
C4-C5	1.533
C5-C6	1.504
C6-C7	1.500
C7-C8	1.506
C4-C9	1.508
C9:C10	1.394
C10:C11	1.388
C11:N12	1.336
N12:C13	1.334
C13:C14	1.391
C8-C6	1.503
C14:C9	1.391

angle	value (degrees)
O1-C2-C3	124.7
C2-C3-C4	114.1
C3-C4-C5	111.1
C3-C4-C9	110.8
C5-C4-C9	111.4
C4-C5-C6	112.6
C5-C6-C7	119.2
C5-C6-C8	118.2
C7-C6-C8	60.2
C6-C7-C8	60.0
C7-C8-C6	59.8
C4-C9-C10	121.8
C4-C9-C14	121.4
C10-C9-C14	116.8

### CO[C@](O)(CCC#N)c1ccc(N)cc1

bond	length (Å)
C1-O2	1.422
O2-C3	1.408
C3-O4	1.411
C3-C5	1.527
C5-C6	1.527
C6-C7	1.462
C7#N8	1.156
C3-C9	1.513
C9:C10	1.391
C10:C11	1.390
C11:C12	1.395
C12-N13	1.393
C12:C14	1.398
C14:C15	1.385
C15:C9	1.395

angle	value (degrees)
C1-O2-C3	114.7
O2-C3-O4	110.7
O2-C3-C5	104.1
O2-C3-C9	112.2
O4-C3-C5	110.5
O4-C3-C9	107.6
C5-C3-C9	111.9
C3-C5-C6	112.0
C5-C6-C7	111.3
C6-C7-N8	178.9
C3-C9-C10	122.6
C3-C9-C15	118.8
C10-C9-C15	118.5
C9-C10-C11	120.7

### COC[C@H](C)OC(=O)Cc1ccc(C)cc1

bond	length (Å)
C1-O2	1.409
O2-C3	1.407
C3-C4	1.516
C4-C5	1.508
C4-O6	1.444
O6-C7	1.344
C7=O8	1.204
C7-C9	1.509
C9-C10	1.510
C10:C11	1.391
C11:C12	1.391
C12:C13	1.393
C13-C14	1.503
C13:C15	1.395
C15:C16	1.389
C16:C10	1.394

angle	value (degrees)
C1-O2-C3	111.4
O2-C3-C4	108.0
C3-C4-C5	113.0
C3-C4-O6	107.2
C5-C4-O6	106.9
C4-O6-C7	116.5
O6-C7-O8	124.4
O6-C7-C9	110.7
O8-C7-C9	124.8
C7-C9-C10	108.8
C9-C10-C11	121.1
C9-C10-C16	120.2
C11-C10-C16	118.7
C10-C11-C12	120.6

### COCC(=O)CCC(=O)[N+](=O)[O-]

bond	length (Å)
C1-O2	1.419
O2-C3	1.407
C3-C4	1.515
C4=O5	1.209
C4-C6	1.511
C6-C7	1.538
C7-C8	1.498
C8=O9	1.183
C8-N10	1.560
N10=O11	1.222
N10-O12	1.211

angle	value (degrees)
C1-O2-C3	111.4
O2-C3-C4	109.7
C3-C4-O5	119.9
C3-C4-C6	117.8
O5-C4-C6	122.3
C4-C6-C7	111.8
C6-C7-C8	115.1
C7-C8-O9	129.1
C7-C8-N10	113.8
O9-C8-N10	117.0
C8-N10-O11	116.5
C8-N10-O12	116.8
O11-N10-O12	126.7